Geometry (calculated, gas phase, Å, at the energy minimum):

20
C6H10N2O2
C -3.17 0.26 -0.25
H -0.60 0.57 -1.54
H -2.94 0.96 0.57
C 0.19 -0.16 0.28
H -2.05 -1.38 0.34
H 4.44 0.36 0.71
C 2.38 0.33 1.21
C 3.66 1.07 0.99
H -3.39 -1.53 -1.88
H 3.96 1.54 1.92
H 0.08 -0.77 1.16
N 1.43 0.49 0.24
N -2.39 -1.44 -1.78
O 2.19 -0.39 2.18
H 3.59 1.83 0.21
H 1.62 1.10 -0.54
C -0.75 -0.04 -0.65
O -4.23 0.29 -0.82
H -1.96 -2.35 -1.80
C -2.07 -0.74 -0.55

Structure: CC(=O)N/C=C/[C@H](N)C=O

20
C6H10N2O2
C -1.47 -1.55 -2.55
C 0.45 -1.08 0.63
O 1.77 -0.07 2.84
H 0.71 2.72 1.50
H 1.15 2.45 3.21
C -0.12 -1.56 -0.48
O -2.56 -1.22 -2.94
H 0.25 -0.40 -2.23
H 2.40 2.49 1.98
N 0.64 0.26 0.90
C -0.62 -0.70 -1.62
C 1.38 2.19 2.18
H -1.02 -2.51 -2.86
H -2.08 0.24 -0.60
N -1.28 0.51 -1.16
H 0.81 -1.74 1.41
H -1.66 1.00 -1.96
H 0.18 0.92 0.28
H -0.21 -2.63 -0.58
C 1.29 0.69 2.03

Structure: CC(=O)N/C=C\[C@H](N)C=O